Reaction enthalpies from bond strengths (computed, isolated molecules, 298.15 K, bond dissociation enthalpies in kJ/mol, machine-learned potential, ±2 kJ/mol):

C#CNCC(=O)O + CCl → C + C#CNC(Cl)C(=O)O: ΔH -18 kJ/mol
  broken: H-C in C#CNCC(=O)O 339, C-Cl in CCl 350
  formed: H-C in C 438, C-Cl in C#CNC(Cl)C(=O)O 269

C#CCCCCC(C)=O + [H][H] → CCCC(C)=O + C#CC: ΔH -42 kJ/mol
  broken: C-C in C#CCCCCC(C)=O 330, H-H in [H][H] 435
  formed: C-H in CCCC(C)=O 424, C-H in C#CC 383

CC(=O)CC1CN1 + OO → CC(=O)CC1NC1O + O: ΔH -283 kJ/mol
  broken: C-H in CC(=O)CC1CN1 437, O-O in OO 210
  formed: C-O in CC(=O)CC1NC1O 434, H-O in O 496

CC(=O)C(F)CC(C)C + CCl → CCC(C)C + CC(=O)C(F)Cl: ΔH 15 kJ/mol
  broken: C-C in CC(=O)C(F)CC(C)C 348, C-Cl in CCl 350
  formed: C-C in CCC(C)C 373, C-Cl in CC(=O)C(F)Cl 310

FC(F)C(Cl)CS + CCl → CS + FC(F)C(Cl)CCl: ΔH 6 kJ/mol
  broken: S-C in FC(F)C(Cl)CS 312, C-Cl in CCl 350
  formed: S-C in CS 311, C-Cl in FC(F)C(Cl)CCl 345